## Calculated isomers (gas phase, 298.15 K, ±1.1 kJ/mol)

### C6H9NO

isomer: ΔH relative to the lowest isomer listed (kJ/mol)
C=C/C=N/CC(C)=O: 0
C=C/C=N\CC(C)=O: 14

### C11H16N2O2S

CO[C@@]12CCC[C@@H]1[C@@H](Oc1nncs1)CC2: 0
CO[C@@]12CCC[C@@H]1[C@H](Oc1nncs1)CC2: 4
CO[C@@]12CCC[C@H]1[C@H](Oc1nncs1)CC2: 36
CO[C@@]12CCC[C@H]1[C@@H](Oc1nncs1)CC2: 43

### C9H12FN6OPS2

CSc1ncnnc1[P@@](CCSc1cn[nH]n1)[C@@H](O)F: 0
CSc1ncnnc1[P@@](CCSc1cn[nH]n1)[C@H](O)F: 4

### C7H9BrFNO5S2

O=[N+]([O-])CO[C@@]1(F)SC[C@@H]2CO[C@@](S)(Br)O[C@@H]21: 0
O=[N+]([O-])CO[C@@]1(F)SC[C@@H]2CO[C@](S)(Br)O[C@H]21: 10
O=[N+]([O-])CO[C@@]1(F)SC[C@@H]2CO[C@](S)(Br)O[C@@H]21: 17
O=[N+]([O-])CO[C@@]1(F)SC[C@@H]2CO[C@@](S)(Br)O[C@H]21: 36